## Electron affinities of radicals, calculated (gas phase, 298.15 K, ±0.5 kcal/mol)

| radical | anion | electron affinity (kcal/mol) |
| --- | --- | --- |
| N#C[CH]C(O)(C#N)CF | N#C[CH-]C(O)(C#N)CF | 63.0 |
| N#CCC([O])(C#N)CF | N#CCC([O-])(C#N)CF | 89.7 |
| [CH2]C(=O)COC(=O)COO | [CH2-]C(=O)COC(=O)COO | 63.1 |
| CC(=O)COC(=O)CO[O] | CC(=O)COC(=O)CO[O-] | 50.5 |